**Enthalpies of isomers, calculated (gas phase, 298.15 K, ±0.011 eV)**

**C14H25NOS3**

{"isomer": "CN(C1CSSC1)[C@@H]1C[C@@H]2CCCOC[C@@H]2CCS1", "delta_h_relative_to_the_lowest_isomer_listed_ev": 0.124}
{"isomer": "CN(C1CSSC1)[C@@H]1C[C@@H]2CCCOC[C@H]2CCS1", "delta_h_relative_to_the_lowest_isomer_listed_ev": 0.018}
{"isomer": "CN(C1CSSC1)[C@@H]1C[C@H]2CCCOC[C@@H]2CCS1", "delta_h_relative_to_the_lowest_isomer_listed_ev": 0.000}
{"isomer": "CN(C1CSSC1)[C@@H]1C[C@H]2CCCOC[C@H]2CCS1", "delta_h_relative_to_the_lowest_isomer_listed_ev": 0.132}

**C7H10O5**

{"isomer": "O=C(O)C[C@@H](O)C(=O)C[C@H]1CO1", "delta_h_relative_to_the_lowest_isomer_listed_ev": 0.017}
{"isomer": "O=C(O)C[C@@H](O)C(=O)C[C@@H]1CO1", "delta_h_relative_to_the_lowest_isomer_listed_ev": 0.000}